**Reaction energies (calculated, gas phase, 298.15 K, ±0.5 kcal/mol)**

reaction,type,ΔH (kcal/mol)
N=C(N)CC1CCC1 + hydrogen ([H][H]) ⇌ NC(N)CC1CCC1,hydrogenation of the C=N bond,-12.0
N=C(N)CCCO + chlorine (ClCl) ⇌ N=C(N)CC(Cl)CO + hydrogen chloride (Cl),chlorination of a saturated carbon,-33.8